Computed acidities (gas phase, 298.15 K, from a machine-learned potential, ±2 kJ/mol)

OB(O)OCS

ion formed: atom; deprotonation enthalpy (kJ/mol)
OB(O)OC[S-]: S; 1414
[O-]B(O)OCS: O; 1477

OCCOB(O)O

[O-]B(O)OCCO: O; 1447

OCOB(O)O

[O-]B(O)OCO: O; 1446
[O-]COB(O)O: O; 1457

C#CCC(=N)OCCO

[C-]#CCC(=N)OCCO: C; 1535
C#CCC(=N)OCC[O-]: O; 1537

C#CCCC(=N)OCN

[C-]#CCCC(=N)OCN: C; 1539

C#CCCOC(C)=N

[C-]#CCCOC(C)=N: C; 1572

C#CCOC(=N)CSC

[C-]#CCOC(=N)CSC: C; 1542

C=CCC(=N)OCC#N

C=CCC(=N)O[CH-]C#N: C; 1518